Computed isomers (isolated molecules, 298.15 K)

C11H12O2 (±2 kJ/mol)

| isomer | relative enthalpy (kJ/mol) |
| --- | --- |
| O=C1C[C@H](Cc2ccccc2)CO1 | 0 |
| CC(=O)Oc1ccccc1C1CC1 | 86 |
| C[C@H](O)/C=C\C(=O)c1ccccc1 | 90 |
| C#CC(O)(O)Cc1ccc(C)cc1 | 184 |
| C#CC[C@](O)(OC)c1ccccc1 | 221 |

C6H10N4O3S (±1 kJ/mol)

| isomer | relative enthalpy (kJ/mol) |
| --- | --- |
| N#C[C@]1(N/C=C\S(N)(=O)=O)NCCO1 | 0 |
| N#C[C@]1(N/C=C/S(N)(=O)=O)NCCO1 | 8 |

C8H16N2O2 (±0.9 kJ/mol)

| isomer | relative enthalpy (kJ/mol) |
| --- | --- |
| CN(C)[C@H]1CCC[C@@H](C(N)=O)O1 | 0 |
| CN(C)[C@H]1CCC[C@H](C(N)=O)O1 | 6 |

C13H23BrN4O (±1.2 kJ/mol)

| isomer | relative enthalpy (kJ/mol) |
| --- | --- |
| CC(C)(C)c1c[nH]c(O[C@H]2CC[C@H](Br)CN2CN)n1 | 0 |
| CC(C)(C)c1c[nH]c(O[C@H]2CC[C@@H](Br)CN2CN)n1 | 2 |

C14H21N3O2S (±4 kJ/mol)

| isomer | relative enthalpy (kJ/mol) |
| --- | --- |
| CC(C)[C@]12CCC[C@H]1N[C@H](OC(=O)c1ncns1)CC2 | 0 |
| CCc1c(N)cncc1S[C@H]1C[C@H](C(=O)OC)C[C@H]1N | 7 |
| O=S(=O)(Nc1cnccn1)[C@H]1CC[C@@H]2CCCC[C@H]2C1 | 8 |
| C[C@](C(=O)O)(c1ccn[nH]1)[C@H]1SCC[C@H]2NCCC[C@@H]21 | 20 |
| N#C[C@H]1CCC[C@H]2CO[C@H](C(=O)N[C@@H]3CCNCS3)[C@@H]21 | 36 |
| CSc1cc(C(=O)OCN2CCCCC2)ccc1NN | 92 |
| Cc1cc(NCCO)cc(O[C@H]2S[C@@H]3NCCC[C@@H]32)n1 | 99 |
| O=S(=O)(c1ccc2c(n1)CNCC2)[C@H]1CCCCNC1 | 112 |
| COc1nnc(OC)c(CCC[C@H]2CC[C@H]3S[C@H]3C2)n1 | 207 |
| C=C(C[C@]12S[C@H]1CNC[C@H]2Oc1conn1)C(C)(C)C | 355 |

C14H16N6OSSi (±1.4 kJ/mol)

| isomer | relative enthalpy (kJ/mol) |
| --- | --- |
| C[Si](C)(C)c1cc(C(=O)/C=C/n2cnnc2)c2[nH]nnc2c1S | 0 |
| C[Si](C)(C)c1cc(C(=O)/C=C\n2cnnc2)c2[nH]nnc2c1S | 13 |

C5H9NO (±1.4 kJ/mol)

| isomer | relative enthalpy (kJ/mol) |
| --- | --- |
| C=C[C@H](C=O)CN | 0 |
| COCC=C=CN | 131 |

C16H21NO (±3 kJ/mol)

| isomer | relative enthalpy (kJ/mol) |
| --- | --- |
| C[C@H]1CC[C@H]2NCC[C@@]2(C(=O)c2ccccc2)C1 | 0 |
| C=C[C@H](OC/C=C/c1ccc(N)cc1)C1CCC1 | 219 |
| CO[C@H]1CCCCC[C@H](C#Cc2ccccn2)C1 | 238 |